**Proton affinities, computed (isolated molecules, 298.15 K, machine-learned potential, ±0.5 kcal/mol)**

O=S(=O)(O)OC[SiH3]:

ion formed: atom | proton affinity (kcal/mol)
O=S(O)(=[OH+])OC[SiH3]: O | 180.4
O=S(=O)(O)[OH+]C[SiH3]: O | 167.1
O=S(=O)([OH2+])OC[SiH3]: O | 164.9

N#CC(F)Cc1ccco1:

[NH+]#CC(F)Cc1ccco1: N | 183.8

C=CS(=O)(=O)CCCC:

C=CS(=O)(=[OH+])CCCC: O | 197.6